Bonds broken and formed, computed (gas phase, 298.15 K, bond dissociation enthalpies in kJ/mol, ±2 kJ/mol)

Fc1ccc(C2=NCCO2)cc1 + [H][H] → Fc1ccccc1 + C1=NCCO1; broken C-C in Fc1ccc(C2=NCCO2)cc1 519.5, H-H in [H][H] 435.4; formed C-H in Fc1ccccc1 475.6, C-H in C1=NCCO1 477.9; ΔH 954.9 - 953.5 = 1.4 kJ/mol

N#CCC1=NCCO1 + O → OC1=NCCO1 + CC#N; broken C-C in N#CCC1=NCCO1 412.4, O-H in O 496.4; formed C-O in OC1=NCCO1 505.7, C-H in CC#N 403.1; ΔH 908.8 - 908.8 = 0.0 kJ/mol